Reaction energies, computed (gas phase, 298.15 K, from a machine-learned potential, ±0.8 kcal/mol)

reaction: type, ΔH (kcal/mol)
- CC(=O)Nc1cccc(OC(=O)CCl)c1O + hydrogen chloride (Cl) → CC(=O)Nc1cccc(OC(C)=O)c1O + chlorine (ClCl): reverse of the chlorination of a saturated carbon, 22.1
- CC(=O)Nc1c([N+](=O)[O-])ccc(OC(C)=O)c1O + water (O) → CC(=O)Nc1cccc(OC(C)=O)c1O + nitric acid (O[N+](=O)[O-]): reverse of the nitration of the aromatic ring with nitric acid, 29.2
- C#CN1C(=O)CC(C(C)C)C1Cl + hydrogen chloride (Cl) → C#CN1CC(C(C)C)CC1=O + chlorine (ClCl): reverse of the chlorination of a saturated carbon, 31.3
- C=CN1CC(C(C)C)CC1=O → C#CN1CC(C(C)C)CC1=O + hydrogen ([H][H]): reverse of the hydrogenation of the C#C bond to C=C, 51.6
- ethane (CC) + COC(C)c1nnnn1CN → CCOC(C)c1nnnn1CN + methane (C): reverse of the exchange of groups with methane, -6.4
- CCOC(CCl)c1nnnn1CN + hydrogen chloride (Cl) → CCOC(C)c1nnnn1CN + chlorine (ClCl): reverse of the chlorination of a saturated carbon, 25.8
- CCCOC(=O)c1ccc([N+](=O)[O-])c(N(C)C)c1 + water (O) → CCCOC(=O)c1cccc(N(C)C)c1 + nitric acid (O[N+](=O)[O-]): reverse of the nitration of the aromatic ring with nitric acid, 23.5
- propane (CCC) + COC(=O)c1cccc(N(C)C)c1 → CCCOC(=O)c1cccc(N(C)C)c1 + methane (C): reverse of the exchange of groups with methane, -5.6